Computed geometry and vibrations (gas phase, Å, at the energy minimum)

CC(=O)OC/C=C\CCl, C6H9ClO2:

18
C6H9ClO2
O 1.028 1.226 -0.213
H -0.497 -1.940 -0.738
Cl -0.417 -4.030 0.360
C -0.110 1.394 -0.911
H 1.162 -0.768 -0.763
C 0.632 -0.595 1.323
C -0.411 2.849 -1.103
H -0.649 3.293 -0.138
O -0.785 0.481 -1.316
H 0.462 3.362 -1.497
H 2.433 -0.118 0.287
H -1.254 2.958 -1.776
C -0.861 -2.293 0.217
H -1.947 -2.264 0.211
C 1.363 -0.143 0.101
H 0.915 -0.099 2.243
C -0.317 -1.533 1.374
H -0.746 -1.782 2.337

Harmonic vibrations (cm^-1): 25, 52, 61, 84, 94, 202, 231, 350, 357, 413, 520, 538, 611, 657, 718, 806, 858, 913, 971, 992, 1011, 1034, 1066, 1073, 1122, 1208, 1267, 1284, 1286, 1313, 1388, 1414, 1447, 1481, 1488, 1494, 1516, 1715, 1795, 3067, 3096, 3109, 3143, 3150, 3162, 3177, 3183, 3198
Zero-point energy: 378 kJ/mol
Entropy at 298.15 K (vibrations below 60 cm^-1 counted as 60): 429.0 J/(mol K)
Rotational constants (GHz): 3.225, 0.590, 0.542

CN(c1ccncn1)c1c(C(F)(F)F)cnc2ccncc12, C14H10F3N5:

32
C14H10F3N5
C 2.929 2.702 -0.640
N -1.911 -2.696 0.145
C 1.133 1.322 -0.537
H 3.320 3.702 -0.505
H -0.619 2.599 1.218
C -2.107 -1.966 -0.926
C -0.078 -2.371 3.266
H 1.555 -0.738 -1.118
F -0.671 0.322 -3.068
C -0.975 2.297 0.232
F -2.428 1.225 -2.212
H 0.737 0.542 2.047
H -1.313 -3.895 2.394
N 0.496 -1.139 3.186
N 1.631 2.549 -0.369
H -2.733 -2.394 -1.697
C -0.526 -0.892 1.021
H -0.883 3.142 -0.443
N 3.790 1.780 -1.046
C 1.943 0.258 -0.967
H 3.947 -0.220 -1.536
C -1.806 0.059 -2.417
C -1.120 -2.168 1.120
F -2.577 -0.656 -3.241
H 0.132 -2.919 4.174
C 3.267 0.552 -1.203
C -0.758 -0.128 -0.150
C -1.552 -0.678 -1.130
N -0.207 1.168 -0.287
C -0.872 -2.915 2.292
C 0.273 -0.436 2.102
H -2.016 1.995 0.294

Harmonic vibrations (cm^-1): 27, 45, 47, 60, 70, 112, 134, 152, 161, 174, 194, 231, 272, 294, 312, 317, 384, 389, 402, 438, 481, 502, 506, 530, 556, 589, 603, 626, 636, 650, 682, 734, 740, 759, 786, 826, 832, 840, 854, 894, 934, 953, 973, 981, 998, 1002, 1020, 1040, 1071, 1097, 1119, 1148, 1149, 1188, 1191, 1197, 1205, 1240, 1243, 1260, 1301, 1319, 1359, 1367, 1390, 1405, 1421, 1427, 1457, 1465, 1479, 1486, 1509, 1529, 1538, 1599, 1610, 1631, 1639, 1653, 3042, 3127, 3164, 3167, 3181, 3187, 3194, 3197, 3213, 3220
Zero-point energy: 605 kJ/mol
Entropy at 298.15 K (vibrations below 60 cm^-1 counted as 60): 566.6 J/(mol K)
Rotational constants (GHz): 0.341, 0.297, 0.191

C[S@@](=O)CCS(C)(=O)=O, C4H10O3S2:

19
C4H10O3S2
O -1.041 -1.685 -1.577
H -0.531 -0.176 1.540
C -2.531 -2.064 0.520
H 2.954 3.241 -0.295
H -2.791 -3.071 0.202
H -2.483 -2.013 1.604
O -0.002 -2.665 0.453
C -0.548 -0.121 0.452
H 3.326 1.499 -0.388
H -3.236 -1.344 0.114
S -0.929 -1.751 -0.149
H 0.751 0.371 -1.200
H 2.204 2.249 -1.576
H -1.332 0.560 0.124
C 2.564 2.259 -0.549
C 0.794 0.305 -0.112
O 0.068 2.833 0.102
S 1.173 1.949 0.541
H 1.591 -0.375 0.192

Harmonic vibrations (cm^-1): 41, 53, 99, 117, 186, 199, 213, 226, 304, 325, 360, 378, 390, 504, 520, 694, 706, 760, 778, 792, 933, 951, 968, 982, 997, 1069, 1108, 1127, 1184, 1220, 1297, 1324, 1338, 1355, 1379, 1452, 1460, 1463, 1464, 1468, 1475, 3044, 3055, 3062, 3067, 3122, 3139, 3151, 3161, 3169, 3178
Zero-point energy: 388 kJ/mol
Entropy at 298.15 K (vibrations below 60 cm^-1 counted as 60): 439.4 J/(mol K)
Rotational constants (GHz): 2.772, 0.549, 0.521

C#CCC/N=C/C(F)(F)F, C6H6F3N:

16
C6H6F3N
F 2.896 -1.107 -0.099
F 2.072 -1.093 -2.091
N 0.030 0.272 -1.035
H 1.375 1.025 0.373
F 3.298 0.548 -1.420
H -1.612 1.507 -1.203
C 1.162 0.401 -0.497
H -2.326 -0.761 -0.499
H -0.330 -1.702 3.112
C 2.357 -0.332 -1.050
C -1.072 0.983 -0.416
C -1.381 -0.698 1.372
C -0.814 -1.225 2.296
H -2.909 0.499 0.585
H -0.731 1.710 0.329
C -2.016 -0.025 0.243

Harmonic vibrations (cm^-1): 24, 46, 99, 120, 168, 217, 322, 344, 377, 414, 445, 542, 563, 604, 648, 662, 706, 852, 872, 903, 948, 1034, 1072, 1094, 1182, 1205, 1243, 1262, 1341, 1361, 1378, 1406, 1475, 1509, 1748, 2178, 3011, 3060, 3071, 3104, 3108, 3462
Zero-point energy: 294 kJ/mol
Entropy at 298.15 K (vibrations below 60 cm^-1 counted as 60): 417.7 J/(mol K)
Rotational constants (GHz): 2.335, 0.729, 0.632